## Calculated conformers (isolated molecules, atoms numbered as in the SMILES, hydrogens last, machine-learned potential, ±0.4 kJ/mol)

### CCc1ccncc1Cc1ccccc1

| conformer | shape | energy above the lowest (kJ/mol) |
| --- | --- | --- |
| 1 | C1-C2-C3-C4 78°; C7-C8-C9-C10 -111°; C8-C9-C10-C11 48° | 0.00 |
| 2 | C1-C2-C3-C4 -91°; C7-C8-C9-C10 -106°; C8-C9-C10-C11 -143° | 2.22 |
| 3 | C1-C2-C3-C4 89°; C7-C8-C9-C10 -12°; C8-C9-C10-C11 96° | 7.76 |

### CCc1ccncc1F

| conformer | shape | energy above the lowest (kJ/mol) |
| --- | --- | --- |
| 1 | C1-C2-C3-C4 101° | 0.00 |
| 2 | C1-C2-C3-C4 0° | 1.76 |

### CCc1ccncc1N

| conformer | shape | energy above the lowest (kJ/mol) |
| --- | --- | --- |
| 1 | C1-C2-C3-C4 102°; C7-C8-N9-H18 23° | 0.00 |
| 2 | C1-C2-C3-C4 3°; C7-C8-N9-H18 150° | 0.50 |

### CCc1ccncc1NC(C)=O

| conformer | shape | energy above the lowest (kJ/mol) |
| --- | --- | --- |
| 1 | C1-C2-C3-C4 16°; C7-C8-N9-C10 118°; C8-N9-C10-C11 -172° | 0.00 |
| 2 | C1-C2-C3-C4 100°; C7-C8-N9-C10 3°; C8-N9-C10-C11 177° | 0.10 |
| 3 | C1-C2-C3-C4 102°; C7-C8-N9-C10 114°; C8-N9-C10-C11 -171° | 0.57 |
| 4 | C1-C2-C3-C4 0°; C7-C8-N9-C10 1°; C8-N9-C10-C11 178° | 0.90 |
| 5 | C1-C2-C3-C4 95°; C7-C8-N9-C10 82°; C8-N9-C10-C11 -4° | 4.36 |